**Enthalpies of isomers (computed, isolated molecules, 298.15 K)**

C12H20OS (±0.03 eV)

| isomer | enthalpy above the lowest of these (eV) |
| --- | --- |
| C1C[C@H]2CC[C@H]3CCSC[C@H]3[C@@H]2CO1 | 0.000 |
| C1CCC[C@]23OCC[C@H]2SC[C@H]3CC1 | 0.378 |
| C1CSC[C@H]2C[C@H]3CCOC[C@H]3[C@@H]2C1 | 0.421 |
| C1CC[C@H]2S[C@H]3CCC[C@H]3[C@@H]2COC1 | 0.521 |
| C[C@H](CO)[C@H]1C[C@@H]2C[C@@H]3CC[C@@H]3[C@@H]2S1 | 0.893 |
| S[C@H]1O[C@H]2CCCCC[C@@H]2[C@@H]2CC[C@@H]21 | 1.090 |

C10H11N7O (±0.03 eV)

| isomer | enthalpy above the lowest of these (eV) |
| --- | --- |
| OCc1nc(NCc2n[nH]c3ncccc23)n[nH]1 | 0.000 |
| N#Cc1nnc(CN[C@H](CN)c2cnccn2)o1 | 1.436 |

C12H14N4O3 (±0.013 eV)

| isomer | enthalpy above the lowest of these (eV) |
| --- | --- |
| C=C([C@H]1CC[C@@H]1C(=O)Cc1nccnc1N)[N+](=O)[O-] | 0.000 |
| C=C([C@H]1CC[C@H]1C(=O)Cc1nccnc1N)[N+](=O)[O-] | 0.045 |